## Bond lengths and angles (computed, isolated molecules, atoms numbered as in the SMILES, hydrogens last)

### O=C(Oc1ccc[nH]1)c1nnc2c(n1)OCCC[C@H]2S

bond,length (Å)
O1=C2,1.202
C2-O3,1.336
O3-C4,1.374
C4:C5,1.368
C5:C6,1.422
C6:C7,1.372
C7:N8,1.372
C2-C9,1.506
C9:N10,1.326
N10:N11,1.329
N11:C12,1.327
C12:C13,1.419
C13:N14,1.315
C13-O15,1.335
O15-C16,1.440
C16-C17,1.514
C17-C18,1.526
C18-C19,1.526
C19-S20,1.830
N8:C4,1.362
N14:C9,1.333
C19-C12,1.507

angle,value (degrees)
O1-C2-O3,126.1
O1-C2-C9,123.5
O3-C2-C9,110.4
C2-O3-C4,121.6
O3-C4-C5,125.0
O3-C4-N8,125.0
C5-C4-N8,109.9
C4-C5-C6,105.8
C5-C6-C7,107.8
C6-C7-N8,108.1
C7-N8-C4,108.3
C2-C9-N10,114.7
C2-C9-N14,118.2
N10-C9-N14,127.1

### O=C(Oc1cccc(C(F)(F)Cl)n1)c1ccccc1

bond,length (Å)
O1=C2,1.201
C2-O3,1.366
O3-C4,1.379
C4:C5,1.395
C5:C6,1.381
C6:C7,1.394
C7:C8,1.382
C8-C9,1.510
C9-F10,1.343
C9-F11,1.337
C9-Cl12,1.767
C8:N13,1.335
C2-C14,1.482
C14:C15,1.395
C15:C16,1.387
C16:C17,1.392
C17:C18,1.391
C18:C19,1.389
N13:C4,1.312
C19:C14,1.395

angle,value (degrees)
O1-C2-O3,123.5
O1-C2-C14,125.3
O3-C2-C14,111.2
C2-O3-C4,118.7
O3-C4-C5,121.5
O3-C4-N13,113.8
C5-C4-N13,124.7
C4-C5-C6,117.2
C5-C6-C7,119.5
C6-C7-C8,117.4
C7-C8-C9,121.2
C7-C8-N13,124.2
C9-C8-N13,114.6
C8-C9-F10,110.6

### O=C(Oc1cccc(/C=N/O)c1)c1cncs1

bond,length (Å)
O1=C2,1.201
C2-O3,1.356
O3-C4,1.394
C4:C5,1.390
C5:C6,1.387
C6:C7,1.392
C7:C8,1.393
C8-C9,1.463
C9=N10,1.277
N10-O11,1.396
C8:C12,1.399
C2-C13,1.466
C13:C14,1.370
C14:N15,1.365
N15:C16,1.307
C16:S17,1.713
C12:C4,1.379
S17:C13,1.714

angle,value (degrees)
O1-C2-O3,125.1
O1-C2-C13,124.8
O3-C2-C13,110.1
C2-O3-C4,118.1
O3-C4-C5,121.2
O3-C4-C12,116.5
C5-C4-C12,122.1
C4-C5-C6,118.4
C5-C6-C7,120.5
C6-C7-C8,120.4
C7-C8-C9,119.1
C7-C8-C12,119.5
C9-C8-C12,121.5
C8-C9-N10,120.8

### O=C(Oc1cccc(/C=N\O)c1)c1cncs1

bond,length (Å)
O1=C2,1.199
C2-O3,1.359
O3-C4,1.395
C4:C5,1.386
C5:C6,1.389
C6:C7,1.387
C7:C8,1.400
C8-C9,1.466
C9=N10,1.281
N10-O11,1.397
C8:C12,1.401
C2-C13,1.467
C13:C14,1.369
C14:N15,1.365
N15:C16,1.307
C16:S17,1.713
C12:C4,1.382
S17:C13,1.715

angle,value (degrees)
O1-C2-O3,124.9
O1-C2-C13,124.7
O3-C2-C13,110.4
C2-O3-C4,117.7
O3-C4-C5,120.6
O3-C4-C12,116.6
C5-C4-C12,122.7
C4-C5-C6,118.2
C5-C6-C7,120.3
C6-C7-C8,121.1
C7-C8-C9,116.0
C7-C8-C12,118.7
C9-C8-C12,125.3
C8-C9-N10,132.8

### O=C(Oc1cccc(Cl)c1Cl)c1ccccc1O

bond,length (Å)
O1=C2,1.214
C2-O3,1.358
O3-C4,1.385
C4:C5,1.382
C5:C6,1.389
C6:C7,1.387
C7:C8,1.390
C8-Cl9,1.720
C8:C10,1.394
C10-Cl11,1.712
C2-C12,1.463
C12:C13,1.403
C13:C14,1.380
C14:C15,1.399
C15:C16,1.381
C16:C17,1.398
C17-O18,1.341
C10:C4,1.394
C17:C12,1.407

angle,value (degrees)
O1-C2-O3,121.7
O1-C2-C12,125.2
O3-C2-C12,113.1
C2-O3-C4,115.9
O3-C4-C5,119.0
O3-C4-C10,119.4
C5-C4-C10,121.4
C4-C5-C6,119.3
C5-C6-C7,120.3
C6-C7-C8,119.9
C7-C8-Cl9,119.2
C7-C8-C10,120.4
Cl9-C8-C10,120.3
C8-C10-Cl11,121.8

### O=C(Oc1cccc(OC(F)(F)F)c1)C1CCCCC1

bond,length (Å)
O1=C2,1.198
C2-O3,1.370
O3-C4,1.388
C4:C5,1.387
C5:C6,1.389
C6:C7,1.391
C7:C8,1.383
C8-O9,1.400
O9-C10,1.348
C10-F11,1.333
C10-F12,1.320
C10-F13,1.333
C8:C14,1.386
C2-C15,1.504
C15-C16,1.525
C16-C17,1.525
C17-C18,1.525
C18-C19,1.524
C19-C20,1.524
C14:C4,1.385
C20-C15,1.537

angle,value (degrees)
O1-C2-O3,123.3
O1-C2-C15,126.3
O3-C2-C15,110.4
C2-O3-C4,117.2
O3-C4-C5,121.0
O3-C4-C14,117.3
C5-C4-C14,121.6
C4-C5-C6,119.0
C5-C6-C7,120.7
C6-C7-C8,118.5
C7-C8-O9,119.1
C7-C8-C14,122.2
O9-C8-C14,118.6
C8-O9-C10,115.9